Electron affinities of radicals (calculated, gas phase, 298.15 K, ±0.5 kcal/mol):

radical: anion | electron affinity (kcal/mol)
- [O]CCc1coc(Br)c1: [O-]CCc1coc(Br)c1 | 51.9
- [O]CCc1csc(S)n1: [O-]CCc1csc(S)n1 | 52.7
- [O]CCc1conn1: [O-]CCc1conn1 | 58.2
- [O]CCc1cnon1: [O-]CCc1cnon1 | 60.1
- OCCc1csc([S])n1: OCCc1csc([S-])n1 | 68.5